Calculated positions (Å), displacements from the relaxed shape (Å), forces (eV/Å, ±0.009) and work on the way back, half of force times distance (eV), a distorted molecule. Atoms in the order of the SMILES, hydrogens last

# C=C[C@H](O/C=C\CF)C(C)=O

| atom | x (Å) | y (Å) | z (Å) | dx (Å) | dy (Å) | dz (Å) | Fx (eV/Å) | Fy (eV/Å) | Fz (eV/Å) | work (eV) |
| --- | --- | --- | --- | --- | --- | --- | --- | --- | --- | --- |
| C1 | 0.247 | -1.570 | -2.413 | 0.000 | 0.000 | 0.000 | -0.051 | -0.033 | -0.024 | 0.000 |
| C2 | 1.258 | -0.874 | -1.902 | 0.000 | 0.000 | 0.000 | -0.087 | -0.039 | 0.039 | 0.000 |
| C3 | 1.295 | -0.338 | -0.505 | 0.000 | 0.000 | 0.000 | 0.078 | 0.196 | 0.336 | 0.000 |
| O4 | 0.126 | -0.735 | 0.189 | 0.000 | 0.000 | 0.000 | -1.748 | -0.530 | -3.414 | 0.000 |
| C5 | -0.002 | -0.561 | 1.454 | -0.199 | 0.008 | -0.085 | 12.249 | -0.676 | 0.627 | 1.248 |
| C6 | -0.890 | -0.405 | 2.291 | 0.000 | 0.000 | 0.000 | -6.765 | 0.875 | 3.158 | 0.000 |
| C7 | -2.267 | -0.318 | 1.739 | 0.000 | 0.000 | 0.000 | -0.701 | 0.000 | 0.557 | 0.000 |
| F8 | -2.829 | 0.914 | 2.078 | 0.000 | 0.000 | 0.000 | -0.089 | 0.069 | -0.052 | 0.000 |
| C9 | 1.426 | 1.190 | -0.584 | 0.000 | 0.000 | 0.000 | 0.005 | 0.052 | 0.039 | 0.000 |
| C10 | 0.159 | 1.991 | -0.542 | 0.000 | 0.000 | 0.000 | -0.012 | 0.009 | 0.001 | 0.000 |
| O11 | 2.526 | 1.675 | -0.715 | 0.000 | 0.000 | 0.000 | -0.039 | -0.052 | -0.015 | 0.000 |
| H12 | 0.283 | -1.923 | -3.433 | 0.000 | 0.000 | 0.000 | 0.006 | 0.010 | 0.011 | 0.000 |
| H13 | -0.626 | -1.808 | -1.822 | 0.000 | 0.000 | 0.000 | 0.026 | 0.007 | -0.022 | 0.000 |
| H14 | 2.132 | -0.634 | -2.495 | 0.000 | 0.000 | 0.000 | -0.001 | 0.007 | 0.039 | 0.000 |
| H15 | 2.187 | -0.706 | 0.011 | 0.000 | 0.000 | 0.000 | -0.052 | -0.028 | 0.157 | 0.000 |
| H16 | 1.194 | -0.612 | 1.964 | 0.000 | 0.000 | 0.000 | -3.042 | 0.161 | -1.106 | 0.000 |
| H17 | -0.761 | -0.331 | 3.361 | 0.000 | 0.000 | 0.000 | 0.307 | -0.055 | -0.253 | 0.000 |
| H18 | -2.263 | -0.394 | 0.655 | 0.000 | 0.000 | 0.000 | -0.018 | 0.000 | -0.015 | 0.000 |
| H19 | -2.919 | -1.085 | 2.158 | 0.000 | 0.000 | 0.000 | -0.074 | 0.035 | -0.064 | 0.000 |
| H20 | -0.572 | 1.570 | -1.233 | 0.000 | 0.000 | 0.000 | 0.009 | 0.001 | -0.004 | 0.000 |
| H21 | -0.281 | 1.941 | 0.456 | 0.000 | 0.000 | 0.000 | 0.011 | 0.014 | -0.004 | 0.000 |
| H22 | 0.379 | 3.023 | -0.796 | 0.000 | 0.000 | 0.000 | -0.010 | -0.022 | 0.007 | 0.000 |

Sum of the work: 1.248 eV. Energy above the relaxed shape: 1.380 eV